**Geometry and vibrations, computed (isolated molecules, Å, at the energy minimum)**

**CC(C)(CS(=O)(=O)[C@H](OC(F)(F)F)B(O)O)[C@H]1[C@@H](O)C[C@H]1NO, C10H19BF3NO7S**

42
C10H19BF3NO7S
H -2.94 0.37 2.77
O 2.54 -3.26 2.35
H 2.94 1.09 -0.67
C 2.54 0.08 -0.57
H -0.64 -1.02 0.38
O -1.51 2.79 0.27
C -2.23 1.67 -0.24
H 2.65 -0.43 -1.52
H 0.32 -2.96 1.29
H 1.60 0.47 1.91
H 1.54 -4.06 -0.56
C 0.42 1.00 -1.29
H 0.79 0.66 -2.26
C 1.06 0.16 -0.16
H -0.15 -1.49 -2.87
F -2.46 4.36 -0.99
O -1.83 -0.30 -1.88
H -3.15 2.00 -0.74
O -2.61 1.03 2.16
H -2.95 -0.82 -0.39
S -1.32 1.04 -1.67
B -2.65 0.61 0.88
C 0.41 -2.21 -1.18
C 1.08 -2.33 0.82
C 0.37 -1.20 0.01
H 0.68 2.05 -1.18
F -1.37 4.87 0.79
O -1.46 1.99 -2.73
H 3.48 -3.26 2.17
O -3.10 -0.62 0.55
H 1.34 1.96 1.02
H -0.51 -2.79 -1.17
O 0.69 -1.76 -2.48
H 2.51 -2.58 -0.80
H 1.66 -1.55 2.59
H 3.11 -0.44 0.20
C 0.98 0.94 1.16
C 1.54 -2.98 -0.49
F -3.30 3.92 0.92
C -2.16 3.97 0.24
H -0.04 1.00 1.55
N 2.11 -2.00 1.79

Harmonic vibrations (cm^-1): 23, 32, 40, 55, 58, 84, 95, 102, 111, 132, 149, 156, 167, 186, 202, 209, 231, 260, 274, 289, 297, 301, 309, 316, 334, 347, 364, 376, 386, 415, 443, 450, 452, 479, 491, 512, 530, 535, 570, 610, 627, 629, 662, 672, 705, 724, 732, 764, 805, 832, 837, 894, 912, 914, 929, 945, 958, 977, 984, 1014, 1020, 1040, 1062, 1088, 1095, 1112, 1126, 1143, 1149, 1163, 1182, 1206, 1214, 1218, 1227, 1251, 1263, 1272, 1276, 1294, 1295, 1309, 1314, 1336, 1342, 1347, 1366, 1390, 1401, 1406, 1419, 1426, 1436, 1453, 1477, 1486, 1490, 1504, 1509, 1520, 1536, 3015, 3028, 3036, 3043, 3046, 3058, 3088, 3100, 3114, 3116, 3120, 3134, 3151, 3152, 3468, 3714, 3805, 3837, 3846
Zero-point energy: 855 kJ/mol
Entropy at 298.15 K (vibrations below 60 cm^-1 counted as 60): 680.1 J/(mol K)
Rotational constants (GHz): 0.405, 0.153, 0.143

**CC(C)(CS(=O)(=O)[C@H](OC(F)(F)F)B(O)O)[C@H]1[C@@H](O)C[C@@H]1NO, C10H19BF3NO7S**

42
C10H19BF3NO7S
H 1.26 0.34 -3.68
O 1.18 1.12 -4.24
O 1.06 -0.23 -1.68
H 0.08 2.06 0.78
C -2.52 1.80 -2.09
H 0.89 -1.55 0.23
O 2.11 1.91 -1.02
H 1.38 -2.07 3.85
H 2.56 -0.23 2.58
H 0.26 1.60 3.06
C 0.10 1.02 0.45
C 2.21 0.32 1.71
H 2.45 1.38 1.86
O -1.36 1.18 -2.35
C -1.01 -1.88 1.09
C 0.70 0.12 1.55
H -1.09 0.52 2.73
H -0.54 -1.60 -1.66
H -0.40 2.94 -1.73
H 0.27 -0.06 3.68
H -2.61 -2.08 -0.14
H -1.02 -3.88 2.18
C -0.45 -3.28 1.47
H 1.75 -3.03 1.87
F -3.50 0.93 -2.27
H -1.65 -1.49 1.89
C -0.17 1.98 -2.19
B 0.54 2.15 -3.63
H -0.91 0.69 0.22
O 0.58 -2.43 3.47
C 0.42 -1.34 1.19
N -1.70 -1.63 -0.16
C 0.78 -2.57 2.07
F -2.72 2.85 -2.87
H 0.81 3.38 -5.09
C -0.01 0.56 2.83
S 0.94 1.09 -1.11
O -1.03 -2.31 -1.22
H -0.20 -3.85 0.58
O 0.40 3.35 -4.22
H 2.76 -0.03 0.84
F -2.58 2.24 -0.82

Harmonic vibrations (cm^-1): 8, 31, 38, 46, 56, 64, 75, 91, 104, 132, 139, 153, 162, 178, 199, 213, 226, 235, 244, 263, 273, 282, 294, 298, 312, 322, 354, 373, 406, 422, 445, 451, 455, 477, 490, 516, 555, 571, 594, 616, 625, 637, 670, 684, 695, 730, 759, 773, 822, 845, 859, 864, 866, 894, 906, 942, 956, 964, 971, 999, 1024, 1030, 1058, 1077, 1084, 1092, 1101, 1137, 1142, 1153, 1166, 1181, 1199, 1202, 1206, 1251, 1258, 1262, 1263, 1272, 1312, 1314, 1326, 1331, 1337, 1358, 1369, 1385, 1394, 1409, 1418, 1426, 1434, 1441, 1479, 1490, 1494, 1498, 1506, 1519, 1520, 3031, 3038, 3046, 3060, 3071, 3083, 3088, 3105, 3106, 3112, 3117, 3119, 3156, 3156, 3502, 3762, 3770, 3844, 3845
Zero-point energy: 853 kJ/mol
Entropy at 298.15 K (vibrations below 60 cm^-1 counted as 60): 691.3 J/(mol K)
Rotational constants (GHz): 0.378, 0.168, 0.148

**CC(C)(CS(=O)(=O)[C@H]1CCc2cncnc2C1)c1nnno1, C13H17N5O3S**

39
C13H17N5O3S
C -0.18 -2.40 3.35
H 0.80 0.82 -6.03
H 0.44 -3.27 3.14
O 2.39 -0.85 0.91
H -2.58 -3.42 2.55
H -0.85 -2.66 4.17
N 0.84 2.60 -4.99
H 2.48 1.79 -0.30
N -3.07 0.86 2.11
H -0.43 0.87 -0.21
O 0.70 0.35 2.27
H 0.31 -0.83 -1.86
C 1.41 1.99 -0.17
C 0.64 0.68 -0.32
C 0.83 1.27 -5.04
C 0.90 2.35 -2.60
O -2.25 -0.52 3.54
C 0.98 0.01 -1.64
H 1.55 3.86 -1.24
H 1.27 2.41 0.82
N 0.87 0.43 -4.01
C 0.91 0.97 -2.79
C -0.07 -1.77 0.89
C -1.90 -3.21 1.73
C 0.92 2.97 -1.23
H 0.46 -1.59 3.67
C -0.97 -2.04 2.10
H 1.99 -0.40 -1.59
H 0.88 4.20 -3.70
H -2.49 -2.97 0.84
H -0.67 -1.58 0.01
H -0.08 3.31 -0.97
H 0.57 -2.63 0.71
N -3.08 0.63 3.33
S 1.05 -0.37 1.07
C -1.84 -0.84 2.32
C 0.87 3.12 -3.76
H -1.31 -4.10 1.53
N -2.31 -0.05 1.41

Harmonic vibrations (cm^-1): 15, 31, 45, 52, 69, 103, 131, 143, 155, 162, 190, 224, 235, 250, 266, 272, 280, 286, 319, 339, 346, 378, 412, 434, 455, 486, 497, 513, 535, 587, 602, 617, 631, 679, 686, 747, 759, 762, 782, 790, 852, 870, 902, 911, 919, 945, 963, 966, 986, 995, 1008, 1025, 1040, 1045, 1077, 1085, 1120, 1133, 1147, 1170, 1178, 1183, 1198, 1202, 1227, 1246, 1269, 1272, 1284, 1292, 1300, 1314, 1336, 1363, 1380, 1385, 1390, 1392, 1406, 1430, 1437, 1438, 1449, 1476, 1484, 1492, 1493, 1498, 1508, 1508, 1524, 1576, 1608, 1627, 3032, 3040, 3044, 3048, 3052, 3058, 3073, 3085, 3102, 3120, 3125, 3129, 3130, 3138, 3155, 3159, 3193
Zero-point energy: 809 kJ/mol
Entropy at 298.15 K (vibrations below 60 cm^-1 counted as 60): 603.2 J/(mol K)
Rotational constants (GHz): 0.526, 0.149, 0.141

**CC(C)(CS(=O)(=O)NC1CCCCC1)[C@]1(F)Cc2ocnc21, C15H23FN2O3S**

45
C15H23FN2O3S
C -1.81 1.11 2.70
H -1.04 -1.38 2.01
C 1.26 -2.17 -1.68
F 1.74 1.21 1.61
C 0.95 1.76 3.87
H 0.66 -1.06 1.63
H 1.22 -3.77 -3.96
N -0.17 4.30 1.83
H -1.05 -2.90 -3.03
H -2.07 2.16 2.55
H 1.99 1.54 4.10
H 0.30 -0.32 -2.17
H -1.68 0.94 3.77
C 2.20 -2.20 -2.88
H -1.57 -1.27 -3.43
S -1.83 -0.07 -0.52
C -0.19 -0.73 2.22
H 0.06 -0.84 3.27
C -0.21 5.02 2.90
C 0.39 3.12 2.32
C 1.50 -2.73 -4.12
H -1.38 -2.21 -0.64
C -0.78 1.01 0.42
C -0.56 0.72 1.92
H -1.22 2.00 0.30
N -0.87 -1.36 -0.81
H 3.08 -2.80 -2.65
C 0.63 3.22 3.62
H 2.56 -1.18 -3.07
H 0.54 -0.89 -4.68
H 1.76 -1.76 -0.80
C 0.62 1.62 2.32
O -2.90 -0.56 0.29
C -0.70 -1.89 -3.23
H 0.28 1.23 4.54
C 0.01 -1.36 -1.99
H -2.65 0.50 2.37
C 0.25 -1.91 -4.43
O 0.24 4.44 4.07
H -0.54 6.04 3.00
H -0.27 -2.31 -5.30
H 0.96 -3.20 -1.43
O -2.10 0.64 -1.73
H 0.17 1.01 -0.12
H 2.18 -2.71 -4.98

Harmonic vibrations (cm^-1): 19, 29, 32, 46, 68, 84, 101, 119, 158, 174, 192, 231, 241, 247, 253, 275, 278, 292, 301, 321, 333, 338, 347, 382, 416, 424, 437, 439, 471, 481, 518, 531, 540, 577, 590, 626, 661, 713, 743, 766, 799, 816, 835, 839, 859, 871, 904, 905, 908, 912, 925, 940, 946, 967, 1005, 1015, 1022, 1031, 1040, 1053, 1071, 1075, 1093, 1112, 1119, 1128, 1139, 1156, 1175, 1186, 1216, 1222, 1248, 1265, 1268, 1279, 1292, 1296, 1307, 1328, 1336, 1340, 1354, 1372, 1375, 1380, 1381, 1387, 1391, 1399, 1408, 1429, 1453, 1459, 1483, 1487, 1490, 1492, 1494, 1496, 1499, 1507, 1512, 1516, 1525, 1699, 3005, 3012, 3018, 3024, 3027, 3044, 3045, 3046, 3056, 3079, 3080, 3081, 3085, 3089, 3103, 3114, 3118, 3121, 3146, 3148, 3152, 3285, 3564
Zero-point energy: 990 kJ/mol
Entropy at 298.15 K (vibrations below 60 cm^-1 counted as 60): 626.8 J/(mol K)
Rotational constants (GHz): 0.533, 0.134, 0.126

**CC(C)(CS(=O)(=O)Nc1nnccc1CCO)[C@H]1CCC[C@@H]1F, C15H24FN3O3S**

47
C15H24FN3O3S
N 1.12 -1.92 -0.18
C 0.21 0.52 0.42
H 1.00 0.59 1.17
H -2.18 0.75 -0.92
H 0.22 -5.92 -0.26
H 2.13 -4.46 -0.33
H 0.54 3.02 0.20
C -0.93 1.53 0.66
O -1.34 -1.43 -0.43
H 1.95 -4.31 -3.98
C -1.85 1.09 1.80
H -2.57 1.88 2.03
C -0.21 2.86 0.98
H 1.72 -2.15 -5.25
H 2.10 -5.40 -1.81
S -0.24 -1.19 0.45
C -0.43 5.03 2.03
N 1.18 -0.99 -2.28
H -2.55 2.42 -0.46
C 1.57 -3.36 -2.10
H -0.84 3.71 3.68
C -1.12 4.11 1.03
N 1.31 -1.03 -3.60
F 1.92 3.11 2.03
C 1.29 -2.10 -1.56
H 0.44 5.51 1.58
C 1.74 -3.38 -3.47
H -0.41 -4.29 -0.51
C 1.61 -2.19 -4.17
H -1.35 -5.47 -2.11
C 0.57 2.88 2.31
O -0.28 -1.67 1.80
C 1.59 -4.61 -1.27
H -2.11 3.85 1.40
C 0.17 -5.09 -0.96
H 0.54 1.94 2.86
O -0.40 -5.50 -2.19
H 0.65 0.67 -0.57
C 0.02 4.05 3.11
H -1.11 2.06 -1.43
H -1.31 0.85 2.71
C -1.74 1.70 -0.62
H 0.76 4.44 3.81
H -1.09 5.82 2.41
H -2.42 0.21 1.52
H -1.24 4.56 0.04
H 1.39 -2.69 0.42

Harmonic vibrations (cm^-1): 11, 23, 32, 39, 56, 68, 78, 94, 105, 123, 150, 172, 181, 186, 210, 220, 240, 266, 275, 282, 287, 308, 317, 325, 369, 371, 409, 416, 420, 433, 449, 468, 496, 522, 542, 550, 563, 617, 625, 664, 672, 759, 779, 808, 815, 842, 856, 869, 880, 885, 892, 912, 925, 935, 954, 959, 973, 978, 986, 990, 1024, 1035, 1048, 1048, 1080, 1092, 1094, 1107, 1138, 1145, 1171, 1179, 1193, 1197, 1208, 1224, 1240, 1252, 1265, 1275, 1279, 1289, 1306, 1312, 1322, 1331, 1338, 1344, 1356, 1360, 1375, 1385, 1402, 1407, 1414, 1418, 1432, 1452, 1459, 1478, 1486, 1490, 1496, 1500, 1508, 1514, 1516, 1524, 1527, 1607, 1638, 3021, 3035, 3036, 3042, 3043, 3046, 3049, 3055, 3061, 3069, 3094, 3101, 3109, 3110, 3115, 3119, 3122, 3124, 3125, 3140, 3193, 3208, 3605, 3866
Zero-point energy: 1031 kJ/mol
Entropy at 298.15 K (vibrations below 60 cm^-1 counted as 60): 672.4 J/(mol K)
Rotational constants (GHz): 0.525, 0.118, 0.111